**Bonds broken and formed (calculated, gas phase, 298.15 K, bond dissociation enthalpies in kJ/mol, from a machine-learned potential, ±2 kJ/mol)**

N#CCCC(O)CO + ammonia (N) → hydroxylamine (NO) + N#CCCCCO: ΔH 174.8 kJ/mol
  broken: O-C in N#CCCC(O)CO 411.1, N-H in ammonia (N) 448.6
  formed: O-N in hydroxylamine (NO) 265.9, C-H in N#CCCCCO 419.0

CC(=S)OCC=O + hydrogen sulfide (S) → CC(=S)OCS + formaldehyde (C=O): ΔH 37.1 kJ/mol
  broken: C-C in CC(=S)OCC=O 336.4, S-H in hydrogen sulfide (S) 380.5
  formed: C-S in CC(=S)OCS 311.3, C-H in formaldehyde (C=O) 368.5

CC(CCN)C(F)(F)F + hydrogen peroxide (OO) → methanol (CO) + NCCC(O)C(F)(F)F: ΔH -203.3 kJ/mol
  broken: C-C in CC(CCN)C(F)(F)F 380.3, O-O in hydrogen peroxide (OO) 209.5
  formed: C-O in methanol (CO) 384.1, C-O in NCCC(O)C(F)(F)F 409.0